# Electron affinities of radicals, computed (isolated molecules, 298.15 K, ±0.02 eV)

{"radical": "[CH2]C(=O)OC1CCN(C#N)C(=O)C1", "anion": "[CH2-]C(=O)OC1CCN(C#N)C(=O)C1", "electron_affinity_ev": 2.461}
{"radical": "CC(=O)OC1[CH]C(=O)N(C#N)CC1", "anion": "CC(=O)OC1[CH-]C(=O)N(C#N)CC1", "electron_affinity_ev": 2.799}